## Geometry (computed, gas phase, Å, at the energy minimum)

### NCc1c(/C=N\O)ccc(CCOCNC2CCCCC2)c1N, C17H28N4O2

51
NCc1c(/C=N\O)ccc(CCOCNC2CCCCC2)c1N C17H28N4O2
C 4.8075 -3.3861 0.6887
H 4.0681 -0.7531 0.1873
C -3.0457 2.2018 -1.5520
H -3.1951 4.2754 -1.1522
C -3.8302 1.2704 -2.2468
C -1.9830 0.1120 1.4760
H -0.8913 2.3355 0.8662
H -2.0142 0.9366 2.1917
H -2.6038 -0.6860 1.8865
C -3.3642 -0.3672 -0.5541
H 6.2800 -1.8091 0.5279
C -2.9381 3.6349 -1.9993
H 2.1719 1.1863 0.6673
H -0.4638 -1.1440 0.5953
N -1.6215 2.7642 0.3161
H -0.2834 -0.8981 2.3442
H 2.1703 -2.5020 0.5948
C 1.6599 0.2811 0.9998
C -2.5748 0.5324 0.1560
O 0.3155 0.6782 1.1628
C -4.4188 1.6444 -3.5466
H 5.8467 -2.2344 2.1739
C -0.5597 -0.4117 1.4067
H 2.5466 0.4593 2.8122
C 3.2109 -1.3310 2.0774
C 2.5830 -2.6363 1.5989
H -1.5127 4.9185 -2.7354
H -1.2586 3.3615 -3.1423
H 3.1488 -4.6779 1.1952
H 1.7506 -2.8904 2.2561
H -1.2234 3.4436 -0.3194
N 2.2047 -0.2771 2.2120
H 3.5823 -1.5089 3.0919
H 5.5449 -4.1899 0.6906
H 1.7248 -0.4685 0.2067
C 3.6136 -3.7610 1.5594
H -3.5078 -1.3623 -0.1509
C 5.4414 -2.0854 1.1684
H -3.8274 2.2499 -4.2229
N -5.5575 1.3510 -4.0535
H -7.1704 0.5151 -3.6968
H -4.5837 -0.7415 -2.2782
H 3.9624 -3.9658 2.5761
C -2.3871 1.8231 -0.3663
C -3.9805 -0.0241 -1.7462
C 4.4130 -0.9586 1.2058
H 4.4737 -3.2630 -0.3461
O -6.3575 0.5883 -3.1925
H 4.8645 -0.0376 1.5826
N -1.5601 3.9685 -2.3911
H -3.6706 3.8393 -2.7818

Rotational constants (GHz): 0.508, 0.088, 0.084

### NCc1c(COc2ncn[nH]2)ccc(C(F)(F)F)c1CCO, C13H15F3N4O2

37
NCc1c(COc2ncn[nH]2)ccc(C(F)(F)F)c1CCO C13H15F3N4O2
H -0.3470 -3.3553 -0.9028
H -2.3472 1.7191 -1.1871
O -3.9882 2.0187 0.8691
F -2.6192 -3.5056 -0.9556
H 1.8848 -2.3013 -0.7407
H 4.0935 -2.7850 2.8532
H 3.1796 1.1229 3.2907
N -0.1059 2.5216 -2.0151
C 2.4878 0.2906 -0.6383
C 3.7949 -1.7767 2.6290
C 3.1706 -0.1032 1.5618
C -2.5384 0.7866 -0.6603
H -0.6623 2.4436 -0.0198
C 0.0994 2.0011 -0.6590
H 1.0615 2.2755 -0.2233
C -2.9181 1.0934 0.7879
C -2.7333 -2.1752 -0.9610
N 3.3161 0.2322 2.8515
H 0.0282 3.5243 -2.0312
C -1.3142 -0.0922 -0.7330
H 0.5693 2.1197 -2.6526
H 2.5866 1.1506 -1.2948
N 3.7313 -0.8549 3.5625
F -3.5820 -1.8605 0.0309
C -1.3990 -1.4897 -0.8225
H -3.1565 0.1691 1.3170
C -0.0395 0.4967 -0.6717
H -2.0832 1.5609 1.3079
H 3.2346 -0.4538 -0.9035
C -0.2574 -2.2826 -0.8352
O 2.7996 0.8137 0.6724
F -3.3462 -1.8467 -2.1088
H -3.3858 0.3140 -1.1530
N 3.4578 -1.3685 1.3667
C 1.1090 -0.3081 -0.6895
C 0.9926 -1.6922 -0.7585
H -4.7740 1.5970 0.5168

Rotational constants (GHz): 0.396, 0.167, 0.146

### NCc1c(CSC2(S)CCC2)ccnc1C(F)(F)F, C12H15F3N2S2

34
NCc1c(CSC2(S)CCC2)ccnc1C(F)(F)F C12H15F3N2S2
C 2.9531 0.6290 -2.4989
H -2.4219 -2.2675 2.2602
H 1.3233 -3.5490 2.3516
F 0.9591 3.6914 -3.8828
S 0.8698 -0.7596 1.3657
H -0.6078 -2.0507 4.4136
C 0.9488 1.6919 -2.6168
H -2.4947 -0.4901 3.9831
N 2.2262 1.6369 -2.9783
H 3.0587 -1.1415 -1.2942
N -1.3500 1.5810 -0.0655
H -2.0348 -0.9688 1.1076
S 0.0188 -3.5785 2.0509
C -1.1463 0.9261 -1.3571
C 1.0921 -0.2753 -1.2825
C -1.7704 -1.4162 2.0635
C 0.3038 0.7788 -1.7714
H -1.7041 1.4775 -2.1067
C -1.6607 -0.4824 3.2876
H -1.4480 0.5420 2.9927
H 3.9903 0.6001 -2.8042
H 0.4635 -0.6706 4.0784
H -0.7286 1.1772 0.6269
C 0.5642 -1.3160 -0.3383
H -0.5054 -1.4758 -0.4535
C -0.2847 -1.8105 2.2770
F -0.4323 3.5768 -2.2514
C -0.3887 -1.2443 3.7175
H -1.6015 -0.0630 -1.3161
C 2.4305 -0.3398 -1.6585
H -1.1005 2.5584 -0.1452
F -0.7763 2.4376 -4.0505
H 1.0711 -2.2659 -0.4924
C 0.1834 2.8606 -3.2119

Rotational constants (GHz): 0.672, 0.161, 0.142

### NCc1c(Cl)ccnc1NC(=O)c1ncon1, C9H8ClN5O2

25
NCc1c(Cl)ccnc1NC(=O)c1ncon1 C9H8ClN5O2
C 3.9611 2.2230 1.5716
H -3.7176 1.5538 1.3241
H 0.2618 -1.2143 -2.4730
N 2.7524 1.7710 1.5719
Cl -3.2600 -2.5393 -1.1878
H 4.5016 2.6894 2.3767
C -1.2712 -0.9780 -0.2138
N -1.7481 1.0537 1.0250
C -3.5586 -0.2435 0.1605
N 3.6981 1.4660 -0.4591
N -0.0930 -2.1007 -2.1402
C -2.6475 -1.1469 -0.3646
C 1.3818 0.6890 -0.2542
H 0.6116 1.0243 1.5781
C -0.2921 -2.0239 -0.7017
O 1.2540 0.3953 -1.4212
H 0.6719 -1.8546 -0.2286
H -0.9676 -2.2906 -2.6093
C 2.6355 1.3091 0.2789
C -3.0524 0.8339 0.8676
N 0.4529 0.5048 0.7261
H -0.6484 -2.9947 -0.3560
C -0.9029 0.1832 0.4802
O 4.5972 2.0819 0.4102
H -4.6202 -0.3918 0.0386

Rotational constants (GHz): 1.050, 0.218, 0.188

### NCc1c(NN)ncc2c(C(F)(F)F)cccc12, C11H11F3N4

29
NCc1c(NN)ncc2c(C(F)(F)F)cccc12 C11H11F3N4
C -0.6532 -1.8537 -0.9358
H 2.4931 3.7742 0.0661
C -1.8749 -2.3929 -0.6547
C -2.4601 -0.5056 0.7179
H 3.2425 1.1656 -0.3262
H 2.2914 0.2146 -2.3025
F -2.9542 0.4151 2.8330
C 2.0103 -0.5628 -1.5881
C -0.7874 1.3300 0.9817
N 3.2279 -0.9277 -0.8499
H -2.1470 -3.3530 -1.0689
N 2.8551 2.9553 0.5380
H 1.5916 -1.3883 -2.1639
C -3.4485 0.1988 1.6051
H 3.0209 -1.6527 -0.1753
F -4.5752 -0.4996 1.7595
H -1.4563 1.8946 1.6158
C 1.2638 1.2276 -0.0267
F -3.7976 1.3964 1.1121
N 0.3897 1.8784 0.7665
C 0.9817 0.0130 -0.6574
C -0.2653 -0.5899 -0.3965
H 0.0289 -2.4007 -1.5684
C -2.7962 -1.7153 0.1787
H 2.3515 2.9098 1.4184
H -3.7579 -2.1557 0.3893
C -1.1896 0.0880 0.4494
N 2.4874 1.8317 -0.2364
H 3.9275 -1.2953 -1.4809

Rotational constants (GHz): 0.758, 0.274, 0.212